Calculated bond strengths (isolated molecules, 298.15 K, ±0.4 kcal/mol)

Nc1cnccc1Br

bond: radicals formed | bond dissociation enthalpy (kcal/mol)
C-H: Nc1cnc[c]c1Br + hydrogen atom, [H] | 113.8
C-H: Nc1cn[c]cc1Br + hydrogen atom, [H] | 108.6
C-N: amino radical, [NH2] + Brc1[c]cncc1 | 107.0
C-H: Nc1[c]nccc1Br + hydrogen atom, [H] | 106.2
N-H: [NH]c1cnccc1Br + hydrogen atom, [H] | 92.1
C-Br: Nc1[c]ccnc1 + bromine atom, [Br] | 83.0

O=C(O)OCBr

C-O: O=[C]OCBr + hydroxyl radical, [OH] | 112.4
O-H: [O]C(=O)OCBr + hydrogen atom, [H] | 111.5
C-H: O=C(O)O[CH]Br + hydrogen atom, [H] | 100.1
C-O: O=[C]O + [O]CBr | 97.6
C-O: [O]C(=O)O + [CH2]Br | 86.7
C-Br: [CH2]OC(=O)O + bromine atom, [Br] | 68.1